# Computed isomers of C17H19F3O2S (isolated molecules, 298.15 K, machine-learned potential, ±1.4 kJ/mol)

| isomer | enthalpy above the lowest of these (kJ/mol) |
| --- | --- |
| CS[C@]1(OC(F)(F)F)C[C@H]1CC(=O)c1cccc2c1CCCC2 | 0 |
| CS[C@]1(OC(F)(F)F)C[C@@H]1CC(=O)c1cccc2c1CCCC2 | 6 |